# Calculated electron affinities of radicals (isolated molecules, 298.15 K, machine-learned potential, ±2 kJ/mol)

radical	anion	electron affinity (kJ/mol)
[NH]C1=CC1CCl	[NH-]C1=CC1CCl	192.1
CC(=O)CC1CN=N[N]1	CC(=O)CC1CN=N[N-]1	227.0
CC(=O)[CH]C1CN=NN1	CC(=O)[CH-]C1CN=NN1	233.8
[CH2]C(=O)CC1CN=NN1	[CH2-]C(=O)CC1CN=NN1	240.7